Electron affinities of radicals, computed (isolated molecules, 298.15 K, machine-learned potential, ±2 kJ/mol)

radical: anion | electron affinity (kJ/mol)
- O=C([CH]C(F)(F)F)c1cccc(C2CC2)c1: O=C([CH-]C(F)(F)F)c1cccc(C2CC2)c1 | 282
- O=C([CH]C(F)(F)F)c1cccc(CO)c1: O=C([CH-]C(F)(F)F)c1cccc(CO)c1 | 293
- [O]Cc1cccc(C(=O)CC(F)(F)F)c1: O=C(CC(F)(F)F)c1cccc(C[O-])c1 | 257
- O=C([CH]C(F)(F)F)c1cccc(Cl)c1: O=C([CH-]C(F)(F)F)c1cccc(Cl)c1 | 302
- O=C([CH]C(F)(F)F)c1cccc(O)c1: O=C([CH-]C(F)(F)F)c1cccc(O)c1 | 290
- [O]c1cccc(C(=O)CC(F)(F)F)c1: O=C(CC(F)(F)F)c1cccc([O-])c1 | 281
- O=C([CH]C(F)(F)F)c1cccc(S)c1: O=C([CH-]C(F)(F)F)c1cccc(S)c1 | 296
- O=C(CC(F)(F)F)c1cccc([S])c1: O=C(CC(F)(F)F)c1cccc([S-])c1 | 280
- O=C([CH]C1CC1)c1cccc(C(F)(F)F)c1: O=C([CH-]C1CC1)c1cccc(C(F)(F)F)c1 | 207
- O=C([CH]C1CC1)c1cccc(F)c1: O=C([CH-]C1CC1)c1cccc(F)c1 | 196
- O=C([CH]C1CC1)c1cccc(S)c1: O=C([CH-]C1CC1)c1cccc(S)c1 | 194
- O=C(CC1CC1)c1cccc([S])c1: O=C(CC1CC1)c1cccc([S-])c1 | 257